Computed electron affinities of radicals (isolated molecules, 298.15 K, from a machine-learned potential, ±0.4 kcal/mol):

radical	anion	electron affinity (kcal/mol)
[C]#CCC(C)CC	[C-]#CCC(C)CC	67.5